Geometry (calculated, gas phase, Å, at the energy minimum):

**C=C(C)COCOC[S@@](C)=O, C7H14O3S**

Rotational constants (GHz): 1.918, 0.450, 0.439

25
C=C(C)COCOC[S@@](C)=O C7H14O3S
H -2.702 1.995 -2.306
H -0.582 2.331 1.684
O 1.041 0.360 0.655
O -1.480 3.964 -0.454
C 1.491 -1.764 -0.435
C 2.873 -1.955 0.109
C -2.625 1.721 -1.257
H -0.083 -1.108 1.573
H 3.609 -1.490 -0.548
C 0.021 -0.024 1.518
H 1.711 0.215 -1.231
H -0.304 -2.601 -1.158
C -1.350 1.840 1.084
H 0.280 0.398 2.489
H -2.519 0.643 -1.149
C 0.693 -2.778 -0.775
S -1.160 2.522 -0.600
H 3.115 -3.011 0.210
O -1.248 0.442 1.112
H 2.971 -1.476 1.083
H 0.033 -0.308 -1.035
C 1.029 -0.344 -0.591
H 1.019 -3.806 -0.689
H -2.342 2.146 1.419
H -3.490 2.088 -0.707

**C=C(C)COCOCc1ccco1, C10H14O3**

Rotational constants (GHz): 1.072, 0.629, 0.439

27
C=C(C)COCOCc1ccco1 C10H14O3
H 3.591 0.660 0.048
H 1.779 -0.835 -3.900
O 2.316 -0.260 -1.989
H -3.459 -0.354 -0.935
O 2.243 -0.430 1.092
C -2.441 -0.609 -0.674
H -2.939 -0.798 2.490
C 1.498 -0.213 -3.071
O 0.033 0.177 1.581
C 1.294 -0.145 2.080
C -2.860 -0.034 1.715
H -1.786 -0.943 -1.468
H -0.318 0.884 -3.549
H -0.621 -1.773 1.623
H -2.414 0.846 2.178
H -0.052 -1.208 0.038
H 2.255 1.611 0.727
C 1.795 0.593 -1.060
H -3.861 0.217 1.371
H 0.041 1.869 -1.011
H 1.253 -1.043 2.701
H 1.601 0.722 2.669
C -0.606 -0.920 0.932
C 0.669 1.177 -1.543
C 2.518 0.675 0.233
C -2.005 -0.515 0.583
C 0.474 0.650 -2.860

**C=CCCOCOCBr, C6H11BrO2**

Rotational constants (GHz): 4.519, 0.298, 0.296

20
C=CCCOCOCBr C6H11BrO2
C -1.115 3.655 0.245
C 1.718 -2.644 -0.500
H -1.111 4.578 -0.316
C -0.213 2.701 0.021
H -0.616 -2.937 0.553
O 0.501 -2.387 -1.086
H 2.474 -2.672 -1.273
O -0.293 -0.968 0.590
Br 1.787 -4.425 0.353
H 0.305 0.227 -0.993
H 0.815 1.263 1.220
C -0.532 -2.114 -0.155
H -1.421 0.286 -0.599
H 1.960 -1.950 0.300
H 0.538 2.853 -0.747
H -1.877 3.536 1.004
H -0.908 1.390 1.557
H -1.432 -2.020 -0.764
C -0.166 1.399 0.759
C -0.415 0.229 -0.170

**C=CCCOCOCC(F)(F)F, C7H11F3O2**

Rotational constants (GHz): 2.224, 0.309, 0.296

23
C=CCCOCOCC(F)(F)F C7H11F3O2
F -0.221 3.313 2.583
H -2.092 -1.828 -0.999
C -1.004 -1.857 -0.914
H -0.736 0.022 -1.953
C 1.018 1.596 1.529
H 0.621 -4.065 -0.757
C -0.793 1.664 0.018
O -1.089 0.307 0.061
H -0.653 -2.441 -3.015
H -0.763 -2.271 0.066
H -0.997 2.087 -0.967
F 1.443 2.454 3.659
H 0.774 -4.352 -2.576
F 1.795 3.778 1.994
O 0.576 1.932 0.240
H -1.413 2.132 0.780
C -0.418 -2.714 -1.991
H 0.604 -0.421 -0.887
C 1.008 2.802 2.442
C 0.369 -3.764 -1.765
H 2.047 1.247 1.462
C -0.483 -0.436 -0.990
H 0.406 0.816 1.983

**C=CCCOCOCCC, C8H16O2**

Rotational constants (GHz): 3.158, 0.437, 0.410

26
C=CCCOCOCCC C8H16O2
C 3.409 -1.470 1.934
C -0.889 0.785 -0.973
H 3.917 -1.336 2.887
C 0.869 -0.723 -1.335
H 1.433 -2.592 0.366
H 1.607 -0.434 2.510
H -3.918 3.991 -1.077
H -3.930 2.650 -2.350
C 1.153 -1.627 0.809
H 3.707 -2.438 1.527
H 0.073 -1.632 0.973
H -2.573 2.612 0.392
O 1.497 -0.586 -0.097
H 3.754 -0.699 1.249
C 1.898 -1.404 2.104
H -2.753 0.130 -0.194
H 1.021 -1.727 -1.738
H 1.565 -2.161 2.817
C -2.402 0.854 -0.933
H -0.495 1.460 -1.742
C -2.874 2.229 -0.578
H -0.463 1.085 -0.012
H 1.326 0.028 -1.983
C -3.611 2.999 -1.376
O -0.517 -0.550 -1.277
H -2.804 0.556 -1.902

**C=CCCOCOCCN, C7H15NO2**

Rotational constants (GHz): 4.902, 0.422, 0.409

25
C=CCCOCOCCN C7H15NO2
C -0.126 1.330 -0.119
C -2.486 3.998 -0.008
H -0.592 2.923 -1.460
C -0.006 -0.507 1.333
H 2.774 -2.861 1.118
O 1.053 -1.157 0.694
C -1.123 2.122 -0.943
H 2.481 -2.191 -1.211
C -2.227 2.695 -0.112
H -1.900 4.733 -0.545
H -0.041 -2.870 0.344
O -0.810 0.229 0.461
H 0.695 0.974 -0.745
H -0.672 -1.231 1.807
H -2.830 1.984 0.439
H 0.296 1.955 0.676
H -1.536 1.454 -1.703
H 1.529 -3.667 -1.397
H -3.290 4.364 0.615
H 0.456 0.146 2.077
H 3.340 -4.032 0.141
C 0.616 -2.179 -0.194
H 0.064 -1.741 -1.029
N 2.497 -3.563 0.444
C 1.841 -2.907 -0.681